Bond dissociation enthalpies (calculated, isolated molecules, 298.15 K, ±1.9 kJ/mol)

**CS(=O)(=O)c1nccs1**

bond,radicals formed,bond dissociation enthalpy (kJ/mol)
C-S,[CH3] (methyl radical) + O=[S](=O)c1nccs1,305
C-S,C[S](=O)=O + [c]1nccs1,322
C-H,[CH2]S(=O)(=O)c1nccs1 + [H] (hydrogen atom),435
C-H,CS(=O)(=O)c1n[c]cs1 + [H] (hydrogen atom),478
C-H,CS(=O)(=O)c1nc[c]s1 + [H] (hydrogen atom),498

**NCC1CC(F)C(=O)O1**

bond,radicals formed,bond dissociation enthalpy (kJ/mol)
C-N,[NH2] (amino radical) + [CH2]C1CC(F)C(=O)O1,371
C-C,[CH2]N + O=C1O[CH]CC1F,354
C-F,NCC1C[CH]C(=O)O1 + [F] (fluorine atom),433
N-H,[NH]CC1CC(F)C(=O)O1 + [H] (hydrogen atom),426
C-H,N[CH]C1CC(F)C(=O)O1 + [H] (hydrogen atom),387
C-H,NC[C]1CC(F)C(=O)O1 + [H] (hydrogen atom),411
C-H,NCC1[CH]C(F)C(=O)O1 + [H] (hydrogen atom),421
C-H,NCC1C[C](F)C(=O)O1 + [H] (hydrogen atom),390

**CC(=O)c1ccns1**

bond,radicals formed,bond dissociation enthalpy (kJ/mol)
C-C,[CH3] (methyl radical) + O=[C]c1ccns1,360
C-C,C[C]=O (acetyl radical) + [c]1ccns1,423
C-H,[CH2]C(=O)c1ccns1 + [H] (hydrogen atom),404
C-H,CC(=O)c1[c]cns1 + [H] (hydrogen atom),486
C-H,CC(=O)c1c[c]ns1 + [H] (hydrogen atom),465

**C#CC(C)CCOC**

bond,radicals formed,bond dissociation enthalpy (kJ/mol)
C-C,[C]#C + C[CH]CCOC,521
C-C,C#C[CH]CCOC + [CH3] (methyl radical),330
C-C,C#C[CH]C + [CH2]COC,331
C-C,C#CC([CH2])C + [CH2]OC,371
C-O,C#CC(C)C[CH2] + C[O] (methoxy radical),362
C-O,C#CC(C)CC[O] + [CH3] (methyl radical),351
C-H,[C]#CC(C)CCOC + [H] (hydrogen atom),556
C-H,C#C[C](C)CCOC + [H] (hydrogen atom),366
C-H,C#CC([CH2])CCOC + [H] (hydrogen atom),429
C-H,C#CC(C)[CH]COC + [H] (hydrogen atom),425
C-H,C#CC(C)C[CH]OC + [H] (hydrogen atom),399
C-H,C#CC(C)CCO[CH2] + [H] (hydrogen atom),412

**c1cc2c(cn1)SC2**

bond,radicals formed,bond dissociation enthalpy (kJ/mol)
C-H,[c]1cc2c(cn1)SC2 + [H] (hydrogen atom),448
C-H,[c]1cncc2c1CS2 + [H] (hydrogen atom),474
C-H,[c]1nccc2c1SC2 + [H] (hydrogen atom),451
C-H,[CH]1Sc2cnccc21 + [H] (hydrogen atom),384

**C1CCOCC1**

bond,radicals formed,bond dissociation enthalpy (kJ/mol)
C-H,[CH]1CCOCC1 + [H] (hydrogen atom),414
C-H,[CH]1CCCOC1 + [H] (hydrogen atom),420
C-H,[CH]1CCCCO1 + [H] (hydrogen atom),402

**C=CCC#CN(C)C**

bond,radicals formed,bond dissociation enthalpy (kJ/mol)
C-C,[CH]=C (vinyl radical) + [CH2]C#CN(C)C,362
C-C,[CH2]C=C (allyl radical) + [C]#CN(C)C,370
C-N,[C]#CCC=C + C[N]C,469
C-N,C=CCC#C[N]C + [CH3] (methyl radical),279
C-H,[CH]=CCC#CN(C)C + [H] (hydrogen atom),468
C-H,C=[C]CC#CN(C)C + [H] (hydrogen atom),455
C-H,C=C[CH]C#CN(C)C + [H] (hydrogen atom),321
C-H,[CH2]N(C)C#CCC=C + [H] (hydrogen atom),391

**C#CC(=O)CCOC**

bond,radicals formed,bond dissociation enthalpy (kJ/mol)
C-C,[C]#C + COCC[C]=O,482
C-C,C#C[C]=O + [CH2]COC,353
C-C,C#CC([CH2])=O + [CH2]OC,337
C-O,C#CC(=O)C[CH2] + C[O] (methoxy radical),357
C-O,C#CC(=O)CC[O] + [CH3] (methyl radical),353
C-H,[C]#CC(=O)CCOC + [H] (hydrogen atom),553
C-H,C#CC(=O)[CH]COC + [H] (hydrogen atom),386
C-H,C#CC(=O)C[CH]OC + [H] (hydrogen atom),399
C-H,C#CC(=O)CCO[CH2] + [H] (hydrogen atom),404